## Geometry, calculated (isolated molecules, Å, at the energy minimum)

### c1nnc(NC[C@H]2CCO[C@@H]3C[C@H]4CC[C@H]4[C@H]3C2)[nH]1, C14H22N4O

41
c1nnc(NC[C@H]2CCO[C@@H]3C[C@H]4CC[C@H]4[C@H]3C2)[nH]1 C14H22N4O
C 1.785 -2.753 4.021
N 2.956 -2.588 3.480
N 2.818 -2.843 2.119
C 1.571 -3.172 1.914
N 1.005 -3.554 0.710
C -0.088 -2.707 0.221
C 0.187 -1.202 0.228
C 1.406 -0.850 -0.627
C 2.158 0.399 -0.174
O 1.342 1.482 0.240
C 0.229 1.744 -0.586
C -0.156 3.218 -0.519
C -1.615 3.259 -0.968
C -1.845 3.104 -2.490
C -2.314 1.644 -2.283
C -2.167 1.809 -0.747
C -1.034 1.032 -0.085
C -1.069 -0.476 -0.263
N 0.864 -3.122 3.078
H 1.548 -2.614 5.060
H 1.747 -3.647 0.032
H -0.319 -3.043 -0.792
H -0.977 -2.911 0.823
H 0.388 -0.899 1.262
H 1.089 -0.756 -1.669
H 2.143 -1.657 -0.598
H 2.828 0.725 -0.977
H 2.766 0.156 0.696
H 0.452 1.461 -1.624
H -0.061 3.531 0.522
H 0.495 3.850 -1.123
H -2.169 4.072 -0.506
H -2.619 3.759 -2.884
H -0.950 3.226 -3.100
H -1.655 0.895 -2.720
H -3.328 1.439 -2.620
H -3.106 1.726 -0.202
H -1.059 1.250 0.989
H -1.213 -0.723 -1.320
H -1.944 -0.868 0.266
H -0.090 -3.396 3.219

Rotational constants (GHz): 0.910, 0.191, 0.180

### c1nnc(NC[C@H]2CCO[C@@H]3C[C@H]4CC[C@H]4[C@@H]3C2)[nH]1, C14H22N4O

41
c1nnc(NC[C@H]2CCO[C@@H]3C[C@H]4CC[C@H]4[C@@H]3C2)[nH]1 C14H22N4O
C -2.354 2.232 -5.233
N -2.558 2.810 -4.089
N -2.014 1.985 -3.105
C -1.497 0.953 -3.716
N -0.790 -0.076 -3.132
C -0.767 -0.075 -1.671
C 0.184 -1.152 -1.160
C 1.642 -0.801 -1.464
C 2.268 0.224 -0.533
O 2.483 -0.337 0.752
C 1.491 -0.032 1.708
C 1.686 -0.950 2.911
C 0.360 -0.912 3.653
C 0.084 0.382 4.459
C -0.957 0.826 3.403
C -0.704 -0.470 2.592
C 0.031 -0.272 1.263
C -0.097 -1.468 0.316
N -1.689 1.045 -5.064
H -2.666 2.605 -6.192
H -1.028 -0.981 -3.513
H -0.450 0.921 -1.366
H -1.771 -0.222 -1.259
H -0.048 -2.068 -1.718
H 1.706 -0.435 -2.492
H 2.256 -1.701 -1.400
H 3.246 0.512 -0.918
H 1.664 1.134 -0.460
H 1.596 1.018 2.013
H 2.534 -0.648 3.526
H 1.889 -1.953 2.532
H 0.155 -1.832 4.196
H 0.949 1.037 4.560
H -0.333 0.209 5.448
H -1.971 0.921 3.786
H -0.707 1.740 2.865
H -1.580 -1.107 2.481
H -0.371 0.617 0.772
H -1.120 -1.848 0.383
H 0.561 -2.275 0.643
H -1.315 0.444 -5.774

Rotational constants (GHz): 0.803, 0.174, 0.156

### c1nnc(NC[C@H]2CCO[C@@H]3C[C@H]4CC[C@@H]4[C@H]3C2)[nH]1, C14H22N4O

41
c1nnc(NC[C@H]2CCO[C@@H]3C[C@H]4CC[C@@H]4[C@H]3C2)[nH]1 C14H22N4O
C -0.280 -4.968 -2.320
N -0.533 -5.034 -1.049
N 0.255 -4.073 -0.419
C 0.955 -3.482 -1.351
N 1.926 -2.523 -1.168
C 2.057 -1.977 0.179
C 0.884 -1.128 0.671
C 1.181 -0.679 2.105
C -0.003 -0.068 2.850
O -0.201 1.331 2.688
C 0.107 1.855 1.413
C -0.489 3.300 1.321
C -1.534 3.100 0.241
C -2.080 3.837 -1.008
C -1.995 2.445 -1.721
C -0.870 2.127 -0.703
C -0.448 0.999 0.216
C 0.586 0.014 -0.300
N 0.652 -3.996 -2.578
H -0.735 -5.571 -3.085
H 1.930 -1.819 -1.890
H 2.204 -2.820 0.852
H 2.970 -1.378 0.188
H 0.005 -1.777 0.713
H 2.038 0.000 2.140
H 1.475 -1.569 2.668
H -0.915 -0.604 2.564
H 0.131 -0.202 3.922
H 1.197 1.907 1.303
H 0.282 4.004 1.006
H -0.864 3.601 2.297
H -2.389 2.577 0.684
H -1.348 4.527 -1.429
H -3.050 4.322 -0.941
H -2.895 1.861 -1.531
H -1.755 2.422 -2.781
H 0.037 2.615 -1.085
H -1.338 0.463 0.558
H 0.233 -0.407 -1.246
H 1.511 0.563 -0.521
H 1.106 -3.798 -3.450

Rotational constants (GHz): 0.645, 0.198, 0.168